Enthalpies of isomers (computed, isolated molecules, 298.15 K, ±0.2 kcal/mol)

**C13H21F3O3**

isomer: relative enthalpy (kcal/mol)
CC(C)(O)[C@@]12CC[C@@H]1CCC[C@H]2OCOC(F)(F)F: 0.0
CC(C)(O)[C@@]12CC[C@@H]1CCC[C@@H]2OCOC(F)(F)F: 1.7
CC(C)(O)[C@@]12CC[C@H]1CCC[C@H]2OCOC(F)(F)F: 15.9

**C8H10ClN**

C#C/C=C\N[C@@H](C=C)CCl: 0.0
C#C/C=C/N[C@@H](C=C)CCl: 1.7